Electron affinities of radicals (calculated, gas phase, 298.15 K, machine-learned potential, ±2 kJ/mol)

radical	anion	electron affinity (kJ/mol)
[O]C(=O)C1C=CCC1	O=C([O-])C1C=CCC1	332
O=C(O)[C]1C=CCC1	O=C(O)[C-]1C=CCC1	137
[O]C(=O)C1CCC=C1c1ccc(F)cc1	O=C([O-])C1CCC=C1c1ccc(F)cc1	360
O=C(O)[C]1CCC=C1c1ccc(F)cc1	O=C(O)[C-]1CCC=C1c1ccc(F)cc1	169
[O]C(=O)CC1=CCCC1	O=C([O-])CC1=CCCC1	334
O=C(O)[CH]C1=CCCC1	O=C(O)[CH-]C1=CCCC1	165
[O]C(=O)CC1=CCCC1c1cccs1	O=C([O-])CC1=CCCC1c1cccs1	349
O=C(O)[CH]C1=CCCC1c1cccs1	O=C(O)[CH-]C1=CCCC1c1cccs1	186
[O]C(=O)CC1CCC=C1C1CCC1	O=C([O-])CC1CCC=C1C1CCC1	340
O=C(O)[CH]C1CCC=C1C1CCC1	O=C(O)[CH-]C1CCC=C1C1CCC1	180
O=C[C]1CCC=C1CF	O=C[C-]1CCC=C1CF	168